Computed bond strengths (isolated molecules, 298.15 K, from a machine-learned potential, ±0.02 eV)

**CN(C)c1ccc(Br)cc1**

bond	radicals formed	bond dissociation enthalpy (eV)
C-H	CN(C)c1c[c]c(Br)cc1 + hydrogen atom, [H]	4.922
C-H	CN(C)c1[c]cc(Br)cc1 + hydrogen atom, [H]	4.827
C-N	C[N]C + Brc1cc[c]cc1	4.123
C-H	[CH2]N(C)c1ccc(Br)cc1 + hydrogen atom, [H]	3.912
C-Br	CN(C)c1cc[c]cc1 + bromine atom, [Br]	3.615
C-N	methyl radical, [CH3] + C[N]c1ccc(Br)cc1	3.020

**CN(C)c1ccc(C=O)cc1**

bond	radicals formed	bond dissociation enthalpy (eV)
C-H	CN(C)c1c[c]c(C=O)cc1 + hydrogen atom, [H]	4.894
C-H	CN(C)c1[c]cc(C=O)cc1 + hydrogen atom, [H]	4.825
C-C	CN(C)c1cc[c]cc1 + formyl radical, [CH]=O	4.443
C-N	C[N]C + O=Cc1cc[c]cc1	4.195
C-H	CN(C)c1ccc([C]=O)cc1 + hydrogen atom, [H]	3.926
C-H	[CH2]N(C)c1ccc(C=O)cc1 + hydrogen atom, [H]	3.913
C-N	methyl radical, [CH3] + C[N]c1ccc(C=O)cc1	3.096

**CN(C)c1ccc(F)cc1**

bond	radicals formed	bond dissociation enthalpy (eV)
C-F	CN(C)c1cc[c]cc1 + fluorine atom, [F]	5.491
C-H	CN(C)c1c[c]c(F)cc1 + hydrogen atom, [H]	4.971
C-H	CN(C)c1[c]cc(F)cc1 + hydrogen atom, [H]	4.834
C-N	C[N]C + Fc1cc[c]cc1	4.083
C-H	[CH2]N(C)c1ccc(F)cc1 + hydrogen atom, [H]	3.908
C-N	methyl radical, [CH3] + C[N]c1ccc(F)cc1	2.978

**CN(C)c1ccc(Oc2ccccc2)cc1**

bond	radicals formed	bond dissociation enthalpy (eV)
C-H	CN(C)c1c[c]c(Oc2ccccc2)cc1 + hydrogen atom, [H]	4.958
C-H	CN(C)c1ccc(Oc2cc[c]cc2)cc1 + hydrogen atom, [H]	4.923
C-H	CN(C)c1ccc(Oc2[c]cccc2)cc1 + hydrogen atom, [H]	4.922
C-H	CN(C)c1ccc(Oc2c[c]ccc2)cc1 + hydrogen atom, [H]	4.869
C-H	CN(C)c1[c]cc(Oc2ccccc2)cc1 + hydrogen atom, [H]	4.826
C-N	C[N]C + [c]1ccc(Oc2ccccc2)cc1	4.098
C-H	[CH2]N(C)c1ccc(Oc2ccccc2)cc1 + hydrogen atom, [H]	3.909
C-O	CN(C)c1cc[c]cc1 + phenoxy radical, [O]c1ccccc1	3.527
C-O	CN(C)c1ccc([O])cc1 + phenyl radical, [c]1ccccc1	3.200
C-N	methyl radical, [CH3] + C[N]c1ccc(Oc2ccccc2)cc1	2.951

**CN(C)c1ccc(P(C)C)cc1**

bond	radicals formed	bond dissociation enthalpy (eV)
C-H	CN(C)c1c[c]c(P(C)C)cc1 + hydrogen atom, [H]	4.811
C-H	CN(C)c1[c]cc(P(C)C)cc1 + hydrogen atom, [H]	4.798
C-H	[CH2]P(C)c1ccc(N(C)C)cc1 + hydrogen atom, [H]	4.197
C-N	C[N]C + CP(C)c1cc[c]cc1	4.124
C-H	[CH2]N(C)c1ccc(P(C)C)cc1 + hydrogen atom, [H]	3.910
C-P	CN(C)c1cc[c]cc1 + C[P]C	3.769
C-N	methyl radical, [CH3] + C[N]c1ccc(P(C)C)cc1	3.027
C-P	C[P]c1ccc(N(C)C)cc1 + methyl radical, [CH3]	3.008

**CN(C)c1ccc([N+](=O)[O-])cc1**

bond	radicals formed	bond dissociation enthalpy (eV)
C-H	CN(C)c1c[c]c([N+](=O)[O-])cc1 + hydrogen atom, [H]	4.989
C-H	CN(C)c1[c]cc([N+](=O)[O-])cc1 + hydrogen atom, [H]	4.858
C-N	C[N]C + O=[N+]([O-])c1cc[c]cc1	4.232
C-H	[CH2]N(C)c1ccc([N+](=O)[O-])cc1 + hydrogen atom, [H]	3.925
C-N	CN(C)c1cc[c]cc1 + O=[N+][O-]	3.354
C-N	methyl radical, [CH3] + C[N]c1ccc([N+](=O)[O-])cc1	3.148

**COC(=O)c1ccc(-c2ccccc2)cc1**

bond	radicals formed	bond dissociation enthalpy (eV)
C-C	COC(=O)c1cc[c]cc1 + phenyl radical, [c]1ccccc1	5.129
C-H	COC(=O)c1[c]cc(-c2ccccc2)cc1 + hydrogen atom, [H]	4.927
C-H	COC(=O)c1ccc(-c2cc[c]cc2)cc1 + hydrogen atom, [H]	4.901
C-H	COC(=O)c1c[c]c(-c2ccccc2)cc1 + hydrogen atom, [H]	4.892
C-H	COC(=O)c1ccc(-c2c[c]ccc2)cc1 + hydrogen atom, [H]	4.887
C-H	COC(=O)c1ccc(-c2[c]cccc2)cc1 + hydrogen atom, [H]	4.879
C-C	CO[C]=O + [c]1ccc(-c2ccccc2)cc1	4.698
C-O	methoxy radical, C[O] + O=[C]c1ccc(-c2ccccc2)cc1	4.359
C-H	[CH2]OC(=O)c1ccc(-c2ccccc2)cc1 + hydrogen atom, [H]	4.298
C-O	methyl radical, [CH3] + [O]C(=O)c1ccc(-c2ccccc2)cc1	3.793

**COC(=O)c1ccc(C(=O)O)cc1**

bond	radicals formed	bond dissociation enthalpy (eV)
C-H	COC(=O)c1c[c]c(C(=O)O)cc1 + hydrogen atom, [H]	4.949
C-H	COC(=O)c1[c]cc(C(=O)O)cc1 + hydrogen atom, [H]	4.947
O-H	COC(=O)c1ccc(C([O])=O)cc1 + hydrogen atom, [H]	4.763
C-O	COC(=O)c1ccc([C]=O)cc1 + hydroxyl radical, [OH]	4.763
C-C	CO[C]=O + O=C(O)c1cc[c]cc1	4.648
C-C	COC(=O)c1cc[c]cc1 + O=[C]O	4.608
C-O	methoxy radical, C[O] + O=[C]c1ccc(C(=O)O)cc1	4.386
C-H	[CH2]OC(=O)c1ccc(C(=O)O)cc1 + hydrogen atom, [H]	4.308
C-O	methyl radical, [CH3] + [O]C(=O)c1ccc(C(=O)O)cc1	3.829